Proton affinities (calculated, gas phase, 298.15 K, ±0.5 kcal/mol):

C=CCC=CC(=O)CO

ion formed: atom | proton affinity (kcal/mol)
C=CCC=CC(=[OH+])CO: O | 206.8

N#CCNCC(=O)O

N#CC[NH2+]CC(=O)O: N | 205.2
N#CCNCC(O)=[OH+]: O | 195.8
[NH+]#CCNCC(=O)O: N | 188.8
N#CCNCC(=O)[OH2+]: O | 175.5

ON=Cc1csnn1

ON=Cc1csn[nH+]1: N | 208.4
O[NH+]=Cc1csnn1: N | 206.6
ON=Cc1cs[nH+]n1: N | 201.0

COCc1cccnc1

COCc1ccc[nH+]c1: N | 227.8
C[OH+]Cc1cccnc1: O | 192.8

NC1CCSCC1F

[NH3+]C1CCSCC1F: N | 216.3
NC1CC[SH+]CC1F: S | 203.3

C=Cc1cccnc1

C=Cc1ccc[nH+]c1: N | 224.3

C#Cc1nnns1

C#Cc1[nH+]nns1: N | 198.2
C#Cc1n[nH+]ns1: N | 196.2
C#Cc1nn[nH+]s1: N | 188.7